# Isomers of C10H11N5O, computed (isolated molecules, 298.15 K, ±3 kJ/mol)

isomer: ΔH relative to the lowest isomer listed (kJ/mol)
N[C@@H](Nc1cncc(C=O)c1)c1cn[nH]c1: 0.0
CC(C)(/C=N/O)c1ncc2ncncc2n1: 61.1